**Enthalpies of isomers, calculated (gas phase, 298.15 K)**

C8H7N5OS (±1 kJ/mol):

isomer	enthalpy above the lowest of these (kJ/mol)
Oc1cc(/N=C\Nc2ncns2)ccn1	21.5
Oc1cc(/N=C/Nc2ncns2)ccn1	0.0

C8H12O2 (±0.8 kJ/mol):

isomer	enthalpy above the lowest of these (kJ/mol)
C=C(C)/C(C)=C\OC(C)=O	11.4
C=C(C)/C(C)=C/OC(C)=O	0.0

C6H8N2O3 (±0.9 kJ/mol):

isomer	enthalpy above the lowest of these (kJ/mol)
C=CCCC(=O)/N=C\[N+](=O)[O-]	0.0
C=CCCC(=O)/N=C/[N+](=O)[O-]	3.7

C13H15F2NO4 (±4 kJ/mol):

isomer	enthalpy above the lowest of these (kJ/mol)
C=C(OC)c1c(C(=O)O)nc(F)c(O[C@H](C)CC)c1F	0.0
COCN(C)c1cccc(C(=O)OCC(F)F)c1C=O	5.3